Distorted molecules: computed positions (Å), displacements from the relaxed shape (Å), forces (kJ/mol/Å, ±0.9) and work on the way back, half of force times distance (kJ/mol); atoms in the order of the SMILES, hydrogens last

## C=NCCl

atom x y z dx dy dz Fx Fy Fz work
C1 -1.123 -0.041 0.688 0.084 -0.027 0.115 950.0 -153.9 -495.2 -13.5
N2 -0.073 0.713 -0.003 0.210 -0.031 -0.149 -1881.6 542.4 780.4 264.1
C3 0.890 0.089 -0.155 -0.026 0.015 0.135 1329.9 -1201.3 -556.4 63.9
Cl4 1.183 0.366 -1.949 0.014 -0.013 0.077 52.0 21.0 -229.3 8.6
H5 -2.000 0.265 0.735 0.129 -0.167 -0.192 -722.2 405.2 101.6 90.2
H6 -1.209 -1.140 0.482 -0.091 -0.037 -0.122 127.6 57.9 74.0 11.4
H7 1.062 -1.107 -0.282 0.180 -0.098 -0.122 -115.4 190.7 135.8 28.0
H8 1.818 0.436 0.053 0.047 -0.060 -0.174 259.5 138.0 189.1 14.5

Sum of the work: 467.1 kJ/mol. Energy above the relaxed shape: 457.2 kJ/mol

## CC(C)OS(=O)(=O)O

atom x y z dx dy dz Fx Fy Fz work
C1 -0.624 0.298 1.661 -0.019 0.140 -0.076 363.6 -665.4 130.5 55.0
C2 0.288 0.171 0.402 0.038 0.007 -0.092 -665.1 555.4 230.6 21.3
C3 1.096 1.367 0.344 0.004 -0.040 0.004 41.0 185.2 -243.6 4.1
O4 -0.699 0.027 -0.717 -0.006 -0.072 -0.084 -69.1 367.5 514.7 34.6
S5 -0.347 -0.802 -1.825 -0.047 -0.024 0.033 443.1 -411.8 -177.7 8.4
O6 -1.221 -0.541 -2.828 0.082 0.018 0.000 -373.8 25.5 -334.9 15.1
O7 1.030 -0.688 -2.109 -0.050 -0.043 0.024 86.5 -33.0 31.9 1.1
O8 -0.525 -2.307 -1.243 -0.062 -0.061 0.043 -259.1 13.8 -75.9 -6.0
H9 -1.369 0.962 1.611 -0.090 -0.051 -0.120 -214.4 286.3 14.2 -1.5
H10 0.052 0.148 2.614 0.020 -0.074 -0.004 -120.6 147.0 -162.0 6.3
H11 -1.095 -0.738 1.777 0.099 0.016 -0.021 -6.1 120.4 -43.9 -1.1
H12 0.780 -0.626 0.463 -0.093 0.103 0.011 392.2 -632.3 17.2 50.7
H13 0.483 2.284 0.233 0.028 -0.007 -0.113 3.0 -55.4 21.1 1.0
H14 1.641 1.489 1.289 -0.152 0.012 0.119 44.4 -26.5 -77.3 8.1
H15 1.599 1.267 -0.650 -0.055 -0.108 -0.060 82.3 55.3 119.3 8.8
H16 -1.515 -2.569 -1.380 -0.123 -0.075 -0.020 252.1 67.9 35.8 18.4

Sum of the work: 224.4 kJ/mol. Energy above the relaxed shape: 214.9 kJ/mol